Loss of water by substituent, calculated (gas phase, 298.15 K, ±0.4 kcal/mol)

substituent	molecule	product	reaction enthalpy (kcal/mol)
formyl	NC(O)(S)CC=O	NC(S)=CC=O + O	0.7
methoxycarbonyl	COC(=O)CC(N)(O)S	COC(=O)C=C(N)S + O	4.9
tert-butyl	CC(C)(C)CC(N)(O)S	CC(C)(C)C=C(N)S + O	10.1
trifluoromethyl	NC(O)(S)CC(F)(F)F	NC(S)=CC(F)(F)F + O	11.4
acetoxy	CC(=O)OCC(N)(O)S	CC(=O)OC=C(N)S + O	11.8
H	CC(N)(O)S	C=C(N)S + O	12.6
acetamido	CC(=O)NCC(N)(O)S	CC(=O)NC=C(N)S + O	13.1
fluoro	NC(O)(S)CF	NC(S)=CF + O	15.9